# Calculated effects of one substituent (gas phase, 298.15 K, from a machine-learned potential, ±2 kJ/mol)

## Bond dissociation enthalpy

substituent: molecule | product | bond dissociation enthalpy (kJ/mol)
ethyl: CCCc1cccc(F)c1 | CCCc1[c]c(F)ccc1 + [H] | 481.4
propargyl: C#CCCc1cccc(F)c1 | C#CCCc1[c]c(F)ccc1 + [H] | 481.7
hydroxy: OCc1cccc(F)c1 | OCc1[c]c(F)ccc1 + [H] | 481.8
hydroxymethyl: OCCc1cccc(F)c1 | OCCc1[c]c(F)ccc1 + [H] | 481.8
amino: NCc1cccc(F)c1 | NCc1[c]c(F)ccc1 + [H] | 482.3
fluoro: FCc1cccc(F)c1 | FCc1[c]c(F)ccc1 + [H] | 482.7
carbamoyl: NC(=O)Cc1cccc(F)c1 | NC(=O)Cc1[c]c(F)ccc1 + [H] | 482.8
methylsulfonyl: CS(=O)(=O)Cc1cccc(F)c1 | CS(=O)(=O)Cc1[c]c(F)ccc1 + [H] | 482.9

substituent: molecule | product | bond dissociation enthalpy (kJ/mol)
hydroxy: CC(C)CCCO | CC(C)[CH]CCO + [H] | 413.0
allyl: C=CCCCCC(C)C | C=CCCC[CH]C(C)C + [H] | 414.4
vinyl: C=CCCCC(C)C | C=CCC[CH]C(C)C + [H] | 414.6
hydroxymethyl: CC(C)CCCCO | CC(C)[CH]CCCO + [H] | 414.6
2-oxopropyl: CC(=O)CCCCC(C)C | CC(=O)CCC[CH]C(C)C + [H] | 414.8
dimethylamino: CC(C)CCCN(C)C | CC(C)[CH]CCN(C)C + [H] | 415.6
ethyl: CCCCCC(C)C | CCCC[CH]C(C)C + [H] | 416.0
isopropyl: CC(C)CCCC(C)C | CC(C)[CH]CCC(C)C + [H] | 416.2

## Proton affinity

substituent: molecule | product | proton affinity (kJ/mol)
acetoxy: CC(=O)OCNC(=O)Cc1ccc(F)cc1 | CC(=O)OCNC(=[OH+])Cc1ccc(F)cc1 | 902.5
H: CNC(=O)Cc1ccc(F)cc1 | CNC(=[OH+])Cc1ccc(F)cc1 | 905.0
methyl: CCNC(=O)Cc1ccc(F)cc1 | CCNC(=[OH+])Cc1ccc(F)cc1 | 909.8
dihydroxyboryl: O=C(Cc1ccc(F)cc1)NCB(O)O | OB(O)CNC(=[OH+])Cc1ccc(F)cc1 | 918.2
2-hydroxyethyl: O=C(Cc1ccc(F)cc1)NCCCO | OCCCNC(=[OH+])Cc1ccc(F)cc1 | 938.9
acetamido: CC(=O)NCNC(=O)Cc1ccc(F)cc1 | CC(=O)NCNC(=[OH+])Cc1ccc(F)cc1 | 943.0